Distorted molecules: calculated positions (Å), relaxed positions (Å), forces (kcal/mol/Å, ±0.2) and work on the way back, half of force times distance (kcal/mol); atoms in the order of the SMILES, hydrogens last

## CO/C=C/O[N+](=O)[O-]

C1: at (0.470, -1.761, 1.375); relaxed (0.411, -1.697, 1.426); force (-72.3, 107.2, 24.3); work (6.2)
O2: at (-0.747, -1.761, 0.476); relaxed (-0.675, -1.723, 0.512); force (54.3, -1.1, 31.2); work (2.5)
C3: at (-0.922, -0.594, -0.132); relaxed (-0.896, -0.581, -0.156); force (-4.7, 56.2, -36.6); work (0.7)
C4: at (-0.245, 0.597, 0.015); relaxed (-0.245, 0.575, -0.008); force (35.5, -45.1, 12.5); work (0.4)
O5: at (-0.641, 1.678, -0.756); relaxed (-0.740, 1.658, -0.724); force (-69.4, 15.0, 18.5); work (3.6)
N6: at (0.131, 2.193, -1.730); relaxed (0.202, 2.136, -1.714); force (168.7, -121.5, 29.4); work (9.7)
O7: at (-0.252, 3.088, -2.345); relaxed (-0.224, 3.067, -2.326); force (-25.3, 39.4, -25.2); work (-1.0)
O8: at (1.342, 1.551, -1.768); relaxed (1.256, 1.567, -1.781); force (-95.7, 63.2, -12.0); work (4.7)
H9: at (0.506, -2.638, 1.871); relaxed (0.469, -2.691, 1.855); force (2.2, -73.1, 20.4); work (1.7)
H10: at (1.386, -1.449, 0.927); relaxed (1.340, -1.460, 0.908); force (7.4, -0.4, -19.7); work (0.0)
H11: at (0.232, -0.983, 2.266); relaxed (0.231, -0.963, 2.213); force (12.0, -32.6, -48.5); work (1.0)
H12: at (-1.725, -0.589, -0.914); relaxed (-1.714, -0.661, -0.856); force (15.7, -5.9, 22.7); work (1.0)
H13: at (0.676, 0.748, 0.635); relaxed (0.585, 0.773, 0.650); force (-28.4, -1.4, -17.0); work (1.1)

Sum of the work: 31.5 kcal/mol. Energy above the relaxed shape: 34.7 kcal/mol

## O=[N+]([O-])c1ccc([C@@H]2[C@@H]3[C@H]2[C@H]3C(F)(F)F)cc1

O1: at (-1.376, 0.497, -4.949); relaxed (-1.365, 0.505, -5.003); force (23.6, -3.7, 11.3); work (-0.2)
N2: at (-0.233, 0.723, -4.510); relaxed (-0.248, 0.785, -4.591); force (-12.5, 49.5, -141.1); work (7.3)
O3: at (0.680, 1.216, -5.311); relaxed (0.664, 1.210, -5.284); force (-44.4, -36.8, 62.4); work (1.3)
C4: at (-0.014, 0.576, -3.174); relaxed (0.015, 0.598, -3.159); force (94.4, 25.3, 40.5); work (2.0)
C5: at (-1.001, 0.167, -2.341); relaxed (-1.002, 0.117, -2.348); force (-52.4, -35.1, -19.8); work (1.0)
C6: at (-0.784, -0.116, -1.038); relaxed (-0.746, -0.056, -0.997); force (34.1, 7.4, 81.0); work (2.5)
C7: at (0.471, 0.264, -0.444); relaxed (0.508, 0.248, -0.461); force (-9.4, 0.2, -87.5); work (0.6)
C8: at (0.779, 0.090, 0.948); relaxed (0.800, 0.070, 0.984); force (28.0, -12.0, 57.0); work (1.4)
C9: at (0.148, -1.081, 1.669); relaxed (0.144, -1.066, 1.709); force (7.3, 35.3, 31.3); work (0.9)
C10: at (-0.312, 0.319, 2.005); relaxed (-0.302, 0.324, 1.968); force (-30.3, 16.2, -47.4); work (0.8)
C11: at (0.254, -0.464, 3.075); relaxed (0.235, -0.503, 3.086); force (-54.9, -55.9, -12.6); work (1.5)
C12: at (-0.671, -1.021, 4.112); relaxed (-0.734, -1.005, 4.110); force (-50.9, -6.9, -15.1); work (1.6)
F13: at (-1.900, -1.326, 3.554); relaxed (-1.928, -1.293, 3.580); force (22.7, 6.9, 10.5); work (-0.1)
F14: at (-0.271, -2.158, 4.698); relaxed (-0.281, -2.116, 4.701); force (6.9, 18.8, -3.0); work (0.4)
F15: at (-0.916, -0.092, 5.049); relaxed (-0.931, -0.101, 5.075); force (6.4, -11.5, 1.8); work (0.0)
C16: at (1.493, 0.749, -1.358); relaxed (1.508, 0.728, -1.308); force (-24.6, -11.3, 39.8); work (0.9)
C17: at (1.323, 0.917, -2.722); relaxed (1.270, 0.908, -2.663); force (-97.8, -39.7, 62.5); work (4.6)
H18: at (-1.983, -0.121, -2.736); relaxed (-1.964, -0.110, -2.778); force (13.3, 8.4, -3.9); work (0.3)
H19: at (-1.543, -0.596, -0.372); relaxed (-1.532, -0.429, -0.355); force (11.8, 14.6, -20.8); work (1.1)
H20: at (1.846, 0.316, 1.301); relaxed (1.812, 0.340, 1.275); force (-35.0, -2.1, -19.1); work (0.8)
H21: at (-0.415, -1.939, 1.383); relaxed (-0.387, -1.922, 1.334); force (-3.7, -4.2, -6.9); work (0.1)
H22: at (-1.332, 0.771, 1.824); relaxed (-1.258, 0.797, 1.841); force (35.8, -13.7, 11.0); work (1.2)
H23: at (1.143, -0.317, 3.535); relaxed (1.205, -0.273, 3.516); force (70.7, 21.2, 19.6); work (2.5)
H24: at (2.393, 0.948, -0.812); relaxed (2.481, 0.965, -0.902); force (16.4, 8.8, -9.5); work (1.2)
H25: at (2.011, 1.340, -3.332); relaxed (2.033, 1.279, -3.329); force (44.6, 20.2, -42.0); work (-0.2)

Sum of the work: 33.5 kcal/mol. Energy above the relaxed shape: 33.8 kcal/mol

## O=[N+]([O-])c1ccc(C=C=CCC(F)(F)F)cc1

O1: at (0.472, -2.320, 5.020); relaxed (0.435, -2.320, 4.996); force (-4.2, 37.9, -61.5); work (0.8)
N2: at (0.225, -1.259, 4.345); relaxed (0.198, -1.257, 4.441); force (-18.7, -5.2, 141.8); work (7.1)
O3: at (-0.162, -0.249, 5.036); relaxed (-0.172, -0.241, 5.011); force (17.8, -33.2, -63.5); work (0.6)
C4: at (0.362, -1.210, 2.919); relaxed (0.368, -1.195, 2.986); force (-11.3, 27.2, 61.6); work (2.2)
C5: at (0.808, -2.312, 2.337); relaxed (0.818, -2.321, 2.318); force (25.7, -76.8, -37.2); work (0.8)
C6: at (0.980, -2.245, 0.946); relaxed (0.972, -2.253, 0.940); force (11.8, -39.9, 33.4); work (0.0)
C7: at (0.711, -1.106, 0.291); relaxed (0.681, -1.079, 0.243); force (-3.2, 60.7, -93.1); work (3.1)
C8: at (0.898, -1.091, -1.283); relaxed (0.855, -1.051, -1.216); force (-37.7, 84.9, 134.6); work (7.0)
C9: at (0.676, -0.031, -1.966); relaxed (0.655, 0.012, -1.961); force (-29.0, 83.1, -57.5); work (1.9)
C10: at (0.393, 1.075, -2.688); relaxed (0.432, 1.079, -2.680); force (77.0, -14.1, 32.7); work (1.6)
C11: at (-0.912, 1.449, -3.279); relaxed (-0.921, 1.411, -3.245); force (-25.3, -104.7, 109.7); work (4.0)
C12: at (-1.522, 2.565, -2.589); relaxed (-1.511, 2.633, -2.588); force (19.4, 99.2, -11.0); work (3.5)
F13: at (-2.672, 2.873, -3.210); relaxed (-2.700, 2.937, -3.115); force (6.2, 3.1, 18.5); work (0.9)
F14: at (-1.675, 2.515, -1.284); relaxed (-1.691, 2.454, -1.274); force (-14.6, -21.7, -0.6); work (0.8)
F15: at (-0.659, 3.730, -2.705); relaxed (-0.721, 3.704, -2.737); force (-32.6, -41.3, -10.0); work (1.7)
C16: at (0.287, 0.084, 0.929); relaxed (0.226, 0.040, 0.951); force (-6.7, -49.2, 61.8); work (2.0)
C17: at (0.086, -0.011, 2.329); relaxed (0.069, -0.011, 2.324); force (6.9, 21.9, -58.2); work (0.1)
H18: at (1.014, -3.256, 2.910); relaxed (1.038, -3.220, 2.871); force (-5.8, 30.4, -14.1); work (0.8)
H19: at (1.369, -3.097, 0.412); relaxed (1.324, -3.122, 0.401); force (-2.0, -2.6, -1.3); work (0.1)
H20: at (1.154, -1.904, -1.726); relaxed (1.170, -1.971, -1.694); force (40.0, -120.8, -58.4); work (3.4)
H21: at (1.281, 1.814, -2.840); relaxed (1.242, 1.773, -2.872); force (-39.2, -30.8, 5.0); work (1.3)
H22: at (-1.629, 0.536, -3.142); relaxed (-1.618, 0.589, -3.095); force (25.1, 37.7, -6.8); work (1.0)
H23: at (-0.797, 1.596, -4.245); relaxed (-0.858, 1.624, -4.311); force (4.3, 27.3, -104.6); work (3.7)
H24: at (-0.006, 0.980, 0.476); relaxed (-0.010, 0.949, 0.415); force (-0.3, 22.5, -25.0); work (0.4)
H25: at (-0.237, 0.821, 2.919); relaxed (-0.282, 0.839, 2.887); force (-3.3, 4.3, 3.9); work (0.1)

Sum of the work: 48.8 kcal/mol. Energy above the relaxed shape: 48.7 kcal/mol

## C=CO[C@@H](/C=C\OC)CN

C1: at (-1.448, 2.132, 0.275); relaxed (-1.448, 2.132, 0.275); force (-0.7, 1.0, 0.5); work (0.0)
C2: at (-1.058, 2.237, -0.996); relaxed (-1.058, 2.237, -0.996); force (1.0, -0.6, -1.1); work (0.0)
O3: at (-0.133, 1.498, -1.654); relaxed (-0.133, 1.498, -1.654); force (-0.4, 2.2, -0.1); work (0.0)
C4: at (0.520, 0.462, -0.916); relaxed (0.520, 0.462, -0.916); force (1.8, 2.0, -7.8); work (0.0)
C5: at (-0.381, -0.720, -0.758); relaxed (-0.381, -0.720, -0.758); force (29.7, 47.8, -58.9); work (0.0)
C6: at (-0.616, -1.214, 0.398); relaxed (-0.682, -1.301, 0.403); force (-90.8, -122.8, 48.1); work (8.5)
O7: at (-0.181, -0.857, 1.587); relaxed (-0.181, -0.857, 1.587); force (27.5, 28.4, 26.9); work (0.0)
C8: at (-0.845, -1.388, 2.723); relaxed (-0.845, -1.388, 2.723); force (-3.2, -2.0, -4.5); work (0.0)
C9: at (1.771, 0.116, -1.719); relaxed (1.771, 0.116, -1.719); force (0.3, 1.9, -0.1); work (0.0)
N10: at (2.630, -0.882, -1.106); relaxed (2.630, -0.882, -1.106); force (0.2, -0.4, -0.3); work (0.0)
H11: at (-1.064, 1.394, 0.960); relaxed (-1.064, 1.394, 0.960); force (0.1, 0.1, 0.4); work (0.0)
H12: at (-2.189, 2.830, 0.634); relaxed (-2.189, 2.830, 0.634); force (0.3, -0.4, -0.1); work (0.0)
H13: at (-1.473, 2.984, -1.658); relaxed (-1.473, 2.984, -1.658); force (-0.1, -0.2, 0.2); work (0.0)
H14: at (0.815, 0.846, 0.063); relaxed (0.815, 0.846, 0.063); force (0.1, 0.1, 0.3); work (0.0)
H15: at (-0.805, -1.144, -1.660); relaxed (-0.805, -1.144, -1.660); force (-0.6, -1.6, 5.1); work (0.0)
H16: at (-1.337, -2.163, 0.464); relaxed (-1.337, -2.163, 0.464); force (33.2, 44.0, -5.5); work (0.0)
H17: at (-0.782, -2.477, 2.734); relaxed (-0.782, -2.477, 2.734); force (0.2, 0.2, -1.3); work (0.0)
H18: at (-1.893, -1.084, 2.738); relaxed (-1.893, -1.084, 2.738); force (0.7, 0.1, -0.6); work (0.0)
H19: at (-0.338, -0.988, 3.595); relaxed (-0.338, -0.988, 3.595); force (0.5, 0.4, -1.3); work (0.0)
H20: at (2.343, 1.031, -1.873); relaxed (2.343, 1.031, -1.873); force (0.2, -0.3, -0.1); work (0.0)
H21: at (1.463, -0.238, -2.704); relaxed (1.463, -0.238, -2.704); force (0.1, -0.2, -0.2); work (0.0)
H22: at (2.961, -0.557, -0.207); relaxed (2.961, -0.557, -0.207); force (0.2, 0.3, 0.4); work (0.0)
H23: at (2.105, -1.729, -0.927); relaxed (2.105, -1.729, -0.927); force (-0.2, -0.2, 0.1); work (0.0)

Sum of the work: 8.5 kcal/mol. Energy above the relaxed shape: 8.9 kcal/mol

## C=C(C)C[C@@H](O)S

C1: at (-0.824, -1.071, 1.373); relaxed (-0.847, -1.056, 1.466); force (-69.3, -268.3, 300.3); work (12.7)
C2: at (-0.478, -0.103, 0.873); relaxed (-0.518, 0.037, 0.772); force (126.9, 449.0, -259.7); work (42.0)
C3: at (0.171, 1.292, 1.433); relaxed (0.154, 1.214, 1.414); force (119.9, -296.6, 71.6); work (9.9)
C4: at (-0.851, 0.218, -0.794); relaxed (-0.836, 0.134, -0.697); force (28.4, -137.6, 91.7); work (10.4)
C5: at (0.332, -0.180, -1.661); relaxed (0.335, -0.145, -1.638); force (4.0, 90.0, 50.6); work (2.2)
O6: at (1.402, 0.914, -1.386); relaxed (1.312, 0.853, -1.433); force (14.5, -79.3, -46.9); work (2.9)
S7: at (0.934, -1.767, -1.587); relaxed (1.013, -1.823, -1.503); force (22.0, -43.4, 49.3); work (4.2)
H8: at (-1.295, -1.805, 0.904); relaxed (-1.350, -1.890, 0.996); force (-44.4, -75.5, -37.1); work (2.7)
H9: at (-0.692, -1.136, 2.582); relaxed (-0.628, -1.134, 2.523); force (-6.8, -8.0, -64.9); work (1.7)
H10: at (0.305, 0.982, 2.472); relaxed (0.321, 1.037, 2.475); force (-2.4, 25.4, 6.5); work (0.7)
H11: at (-0.349, 1.990, 1.232); relaxed (-0.467, 2.106, 1.307); force (-164.9, 208.4, -48.5); work (20.0)
H12: at (1.120, 1.423, 1.010); relaxed (1.104, 1.429, 0.930); force (30.3, 0.1, -16.9); work (0.4)
H13: at (-1.691, -0.508, -0.847); relaxed (-1.632, -0.565, -0.952); force (10.4, 13.5, -19.9); work (1.0)
H14: at (-1.174, 1.165, -0.880); relaxed (-1.184, 1.143, -0.930); force (-18.3, 76.3, -11.3); work (-0.5)
H15: at (0.053, -0.029, -2.642); relaxed (-0.036, -0.111, -2.667); force (-11.5, 5.0, -54.9); work (1.0)
H16: at (2.153, 0.439, -1.909); relaxed (2.109, 0.578, -1.894); force (-33.9, 39.9, 34.7); work (3.8)
H17: at (1.103, -1.820, -0.163); relaxed (1.150, -1.807, -0.170); force (-4.9, 1.0, -44.6); work (0.0)

Sum of the work: 115.1 kcal/mol. Energy above the relaxed shape: 109.7 kcal/mol

## O=[N+]([O-])/C=C/C=C/CF

O1: at (-2.300, -1.965, 3.109); relaxed (-2.227, -2.082, 3.026); force (101.4, -12.1, -41.7); work (6.1)
N2: at (-1.085, -1.920, 2.432); relaxed (-1.167, -1.890, 2.442); force (-229.0, 109.8, 1.6); work (11.0)
O3: at (-0.135, -2.517, 2.643); relaxed (-0.115, -2.460, 2.691); force (82.0, -51.1, 15.9); work (-0.3)
C4: at (-1.291, -0.811, 1.359); relaxed (-1.202, -0.901, 1.382); force (226.1, -79.2, -23.9); work (13.4)
C5: at (-0.033, -0.653, 0.567); relaxed (-0.098, -0.607, 0.692); force (-96.0, -145.6, 224.4); work (13.8)
C6: at (-0.005, 0.232, -0.359); relaxed (-0.080, 0.374, -0.372); force (-272.8, 75.8, -0.5); work (15.6)
C7: at (0.922, 0.658, -0.954); relaxed (1.034, 0.647, -1.061); force (391.2, 42.8, -183.9); work (31.5)
C8: at (1.202, 1.525, -2.162); relaxed (1.112, 1.646, -2.161); force (-128.8, 108.7, 166.5); work (12.5)
F9: at (-0.164, 2.239, -2.279); relaxed (-0.110, 2.252, -2.372); force (22.6, -16.2, -6.5); work (0.8)
H10: at (-2.186, -0.422, 1.145); relaxed (-2.181, -0.473, 1.247); force (-75.9, 25.2, -5.0); work (-1.1)
H11: at (0.854, -1.235, 0.971); relaxed (0.816, -1.127, 0.945); force (-26.4, 18.5, -19.7); work (1.8)
H12: at (-0.951, 0.835, -0.576); relaxed (-0.996, 0.897, -0.609); force (16.6, -27.4, 5.2); work (-1.3)
H13: at (2.052, 0.089, -0.701); relaxed (1.958, 0.128, -0.831); force (-66.7, 32.9, -11.6); work (4.5)
H14: at (1.294, 1.310, -3.085); relaxed (1.415, 1.170, -3.095); force (26.8, -74.4, -138.3); work (7.5)
H15: at (1.709, 2.462, -2.008); relaxed (1.837, 2.427, -1.922); force (28.9, -7.7, 17.7); work (2.7)

Sum of the work: 118.6 kcal/mol. Energy above the relaxed shape: 124.6 kcal/mol